**Geometry and vibrations, calculated (gas phase, Å, at the energy minimum)**

O=C(CF)O/N=C\c1ccco1, C7H6FNO3

18
O=C(CF)O/N=C\c1ccco1
O -1.6309 1.9614 -2.1605
C -1.2993 1.9801 -1.0176
C -1.5810 3.1066 -0.0446
F -2.2732 4.0844 -0.7037
O -0.6076 0.9082 -0.5198
N -0.2774 1.0680 0.8440
C 0.3647 0.0402 1.2641
C 0.7481 -1.1507 0.5542
C 0.6073 -1.6404 -0.7151
C 1.2454 -2.9129 -0.7221
C 1.7247 -3.1045 0.5342
O 1.4357 -2.0496 1.3267
H -0.6487 3.5142 0.3395
H -2.1720 2.7413 0.7922
H 0.6498 0.0986 2.3065
H 0.1106 -1.1462 -1.5281
H 1.3352 -3.5934 -1.5492
H 2.2687 -3.9053 0.9993

Harmonic vibrations (cm^-1): 31, 65, 88, 141, 150, 191, 209, 277, 302, 507, 527, 544, 568, 607, 660, 677, 772, 808, 855, 880, 902, 906, 932, 970, 983, 1039, 1045, 1116, 1130, 1173, 1208, 1241, 1275, 1277, 1344, 1421, 1424, 1478, 1516, 1609, 1685, 1865, 3089, 3144, 3194, 3268, 3291, 3298
Zero-point energy: 3.452 eV
Entropy at 298.15 K (vibrations below 60 cm^-1 counted as 60): 430.0 J/(mol K)
Rotational constants (GHz): 3.167, 0.400, 0.356

N=C/C=C/CF, C4H6FN

12
N=C/C=C/CF
N 1.4431 1.5208 1.9041
C 0.7690 1.3451 0.8337
C 0.2838 0.0209 0.4657
C -0.4248 -0.1777 -0.6487
C -0.9538 -1.4961 -1.0924
F -0.6155 -2.4971 -0.2051
H 1.6987 2.5003 2.0048
H 0.5202 2.1574 0.1453
H 0.5209 -0.7951 1.1339
H -0.6504 0.6572 -1.3044
H -2.0424 -1.4705 -1.1675
H -0.5488 -1.7652 -2.0695

Harmonic vibrations (cm^-1): 121, 147, 158, 278, 314, 519, 653, 715, 871, 945, 1002, 1045, 1089, 1102, 1132, 1239, 1277, 1281, 1324, 1416, 1430, 1505, 1657, 1719, 3042, 3042, 3084, 3151, 3206, 3475
Zero-point energy: 2.600 eV
Entropy at 298.15 K (vibrations below 60 cm^-1 counted as 60): 332.8 J/(mol K)
Rotational constants (GHz): 12.296, 1.552, 1.390

N=C/C=C\CF, C4H6FN

12
N=C/C=C\CF
N 1.6107 -0.6912 -0.1508
C 1.4150 0.5597 -0.3404
C 0.0863 1.1579 -0.2313
C -1.0308 0.4856 0.0812
C -1.1360 -0.9729 0.3722
F -2.4632 -1.2679 0.6647
H 2.5950 -0.9166 -0.2691
H 2.2275 1.2430 -0.5928
H 0.0172 2.2209 -0.4179
H -1.9691 1.0228 0.1377
H -0.5237 -1.2619 1.2246
H -0.8289 -1.5795 -0.4781

Harmonic vibrations (cm^-1): 37, 187, 189, 334, 401, 451, 640, 790, 836, 940, 981, 1039, 1057, 1066, 1105, 1227, 1245, 1253, 1361, 1411, 1462, 1479, 1646, 1693, 3066, 3072, 3120, 3174, 3194, 3482
Zero-point energy: 2.600 eV
Entropy at 298.15 K (vibrations below 60 cm^-1 counted as 60): 332.9 J/(mol K)
Rotational constants (GHz): 8.194, 2.074, 1.672